# Acidities of CCC1(C(N)=O)OCCCC1N (calculated, gas phase, 298.15 K, machine-learned potential, ±2 kJ/mol)

ion formed,atom,deprotonation enthalpy (kJ/mol)
CCC1(C([NH-])=O)OCCCC1N,N,1486.5